**Computed effects of one substituent (isolated molecules, 298.15 K, ±0.5 kcal/mol)**

Bond dissociation enthalpy

{"substituent": "mercapto", "molecule": "Sc1ccc(Cl)[nH]1", "product": "SC1=CC=C(Cl)[N]1 + [H]", "bond_dissociation_enthalpy_kcal_per_mol": 82.9}
{"substituent": "vinyl", "molecule": "C=Cc1ccc(Cl)[nH]1", "product": "C=CC1=CC=C(Cl)[N]1 + [H]", "bond_dissociation_enthalpy_kcal_per_mol": 84.0}
{"substituent": "isopropyl", "molecule": "CC(C)c1ccc(Cl)[nH]1", "product": "CC(C)C1=CC=C(Cl)[N]1 + [H]", "bond_dissociation_enthalpy_kcal_per_mol": 86.3}
{"substituent": "ethyl", "molecule": "CCc1ccc(Cl)[nH]1", "product": "CCC1=CC=C(Cl)[N]1 + [H]", "bond_dissociation_enthalpy_kcal_per_mol": 86.5}
{"substituent": "ethynyl", "molecule": "C#Cc1ccc(Cl)[nH]1", "product": "C#CC1=CC=C(Cl)[N]1 + [H]", "bond_dissociation_enthalpy_kcal_per_mol": 87.8}

{"substituent": "cyclopropyl", "molecule": "C=Cc1nc(C2CC2)co1", "product": "C=Cc1nc(C2CC2)[c]o1 + [H]", "bond_dissociation_enthalpy_kcal_per_mol": 120.8}
{"substituent": "ethyl", "molecule": "C=Cc1nc(CC)co1", "product": "C=Cc1nc(CC)[c]o1 + [H]", "bond_dissociation_enthalpy_kcal_per_mol": 121.1}
{"substituent": "acetyl", "molecule": "C=Cc1nc(C(C)=O)co1", "product": "C=Cc1nc(C(C)=O)[c]o1 + [H]", "bond_dissociation_enthalpy_kcal_per_mol": 122.2}
{"substituent": "acetoxy", "molecule": "C=Cc1nc(OC(C)=O)co1", "product": "C=Cc1nc(OC(C)=O)[c]o1 + [H]", "bond_dissociation_enthalpy_kcal_per_mol": 122.8}
{"substituent": "acetamido", "molecule": "C=Cc1nc(NC(C)=O)co1", "product": "C=Cc1nc(NC(C)=O)[c]o1 + [H]", "bond_dissociation_enthalpy_kcal_per_mol": 123.4}

Hydrolysis of the C(=O)-N bond with O

{"substituent": "isopropyl", "molecule": "CC(C)CC(=O)Nc1cccc(C2CC2)c1", "product": "CC(C)CC(=O)O + Nc1cccc(C2CC2)c1", "reaction_enthalpy_kcal_per_mol": 2.1}
{"substituent": "cyclopropyl", "molecule": "O=C(CC1CC1)Nc1cccc(C2CC2)c1", "product": "Nc1cccc(C2CC2)c1 + O=C(O)CC1CC1", "reaction_enthalpy_kcal_per_mol": 2.2}
{"substituent": "ethynyl", "molecule": "C#CCC(=O)Nc1cccc(C2CC2)c1", "product": "C#CCC(=O)O + Nc1cccc(C2CC2)c1", "reaction_enthalpy_kcal_per_mol": 5.7}
{"substituent": "methoxycarbonyl", "molecule": "COC(=O)CC(=O)Nc1cccc(C2CC2)c1", "product": "COC(=O)CC(=O)O + Nc1cccc(C2CC2)c1", "reaction_enthalpy_kcal_per_mol": 5.7}
{"substituent": "fluoro", "molecule": "O=C(CF)Nc1cccc(C2CC2)c1", "product": "Nc1cccc(C2CC2)c1 + O=C(O)CF", "reaction_enthalpy_kcal_per_mol": 6.4}